Bonds broken and formed (computed, isolated molecules, 298.15 K, bond dissociation enthalpies in kcal/mol, ±0.5 kcal/mol):

CC(C)C(=O)CC=O + BrBr → O=CCBr + CC(C)C(=O)Br
Broken: C-C in CC(C)C(=O)CC=O 75.3, Br-Br in BrBr 46.0
Formed: C-Br in O=CCBr 61.3, C-Br in CC(C)C(=O)Br 70.0
ΔH = 121.3 - 131.3 = -10.0 kcal/mol